Reaction energies (computed, isolated molecules, 298.15 K, machine-learned potential, ±1 kcal/mol)

reaction                                                                                                           type                                             heat of reaction (kcal/mol)  ΔG (kcal/mol)
NC(=O)C1CCC(=O)C(c2ccccc2)C1 + chlorine, ClCl → NC(=O)C1CCC(=O)C(c2ccc(Cl)cc2)C1 + hydrogen chloride, Cl           chlorination of the aromatic ring                -29.4                        -29.4
NC(=O)C1CCC(=O)C(c2ccccc2)C1 + nitric acid, O[N+](=O)[O-] → NC(=O)C1CCC(=O)C(c2ccccc2[N+](=O)[O-])C1 + water, O    nitration of the aromatic ring with nitric acid  -30.0                        -27.5
NC(=O)C1CCC(=O)C(c2ccccc2)C1 + water, O → NC(=O)C1CCC(O)(O)C(c2ccccc2)C1                                           hydration of the carbonyl group                  -9.1                         2.2
NC(=O)C1CCC(=O)C(c2ccccc2)C1 + nitric acid, O[N+](=O)[O-] → NC(=O)C1CCC(=O)C(c2ccc([N+](=O)[O-])cc2)C1 + water, O  nitration of the aromatic ring with nitric acid  -31.3                        -29.7